**Computed bonds broken and formed (gas phase, 298.15 K, bond dissociation enthalpies in kJ/mol, ±3 kJ/mol)**

Nc1cccc(NC(=O)CCO)c1 + OO (hydrogen peroxide) -> O=C(O)CCO + Nc1cccc(NO)c1; broken C-N in Nc1cccc(NC(=O)CCO)c1 357.2, O-O in OO (hydrogen peroxide) 209.5; formed C-O in O=C(O)CCO 462.1, N-O in Nc1cccc(NO)c1 209.0; ΔH 566.7 - 671.1 = -104.4 kJ/mol